Proton affinities of N#CN1C(=O)CC(=O)NC1=O, calculated (gas phase, 298.15 K, ±0.5 kcal/mol)

ion formed: atom; proton affinity (kcal/mol)
- [NH+]#CN1C(=O)CC(=O)NC1=O: N; 184.6
- N#CN1C(=O)CC(=O)NC1=[OH+]: O; 180.1
- N#CN1C(=O)CC(=[OH+])NC1=O: O; 177.8
- N#CN1C(=O)NC(=O)CC1=[OH+]: O; 176.7